Conformers of O=S(=O)(CCl)NCCl (computed, gas phase, atoms numbered as in the SMILES, hydrogens last, machine-learned potential, ±0.1 kcal/mol)

conformer	shape	energy above the lowest (kcal/mol)
1	O1-S2-C4-Cl5 -171°; O1-S2-N6-C7 35°; S2-N6-C7-Cl8 81°	0.00
2	O1-S2-C4-Cl5 -68°; O1-S2-N6-C7 -35°; S2-N6-C7-Cl8 -87°	2.46
3	O1-S2-C4-Cl5 178°; O1-S2-N6-C7 159°; S2-N6-C7-Cl8 112°	2.86
4	O1-S2-C4-Cl5 -54°; O1-S2-N6-C7 -132°; S2-N6-C7-Cl8 83°	3.04